**Computed bond dissociation enthalpies of C=CCOC(=N)CBr (isolated molecules, 298.15 K, ±1.9 kJ/mol)**

| bond | radicals formed | bond dissociation enthalpy (kJ/mol) |
| --- | --- | --- |
| C-C | vinyl radical, [CH]=C + [CH2]OC(=N)CBr | 417 |
| C-O | allyl radical, [CH2]C=C + N=C([O])CBr | 282 |
| C-O | C=CC[O] + N=[C]CBr | 418 |
| C-C | C=CCO[C]=N + [CH2]Br | 386 |
| C-Br | [CH2]C(=N)OCC=C + bromine atom, [Br] | 264 |
| C-H | [CH]=CCOC(=N)CBr + hydrogen atom, [H] | 466 |
| C-H | C=[C]COC(=N)CBr + hydrogen atom, [H] | 458 |
| C-H | C=C[CH]OC(=N)CBr + hydrogen atom, [H] | 349 |
| N-H | C=CCOC(=[N])CBr + hydrogen atom, [H] | 418 |
| C-H | C=CCOC(=N)[CH]Br + hydrogen atom, [H] | 389 |